Electron affinities of radicals, computed (gas phase, 298.15 K, from a machine-learned potential, ±0.6 kcal/mol):

radical	anion	electron affinity (kcal/mol)
CN(C)[CH]C(=O)OC(=O)CC(C)(C)C	CN(C)[CH-]C(=O)OC(=O)CC(C)(C)C	38.6
CCCC(=O)OC(=O)[CH]Oc1ccccc1	CCCC(=O)OC(=O)[CH-]Oc1ccccc1	52.6
CC[CH]C(=O)OC(C)=O	CC[CH-]C(=O)OC(C)=O	53.9
CN(C)CC(=O)OC(=O)[CH]C(C)(C)C	CN(C)CC(=O)OC(=O)[CH-]C(C)(C)C	55.1
CC[CH]C(=O)OC(=O)COc1ccccc1	CC[CH-]C(=O)OC(=O)COc1ccccc1	55.3
[CH2]C(=O)OC(=O)CCC	[CH2-]C(=O)OC(=O)CCC	57.9